Computed enthalpies of isomers (gas phase, 298.15 K)

C10H15BrClN3O5S (±0.3 kcal/mol)

isomer: relative enthalpy (kcal/mol)
Cc1nc(Br)oc1S(=O)(=O)[C@@](Cl)([N+](=O)[O-])C(C)(C)[C@@H](C)N: 2.0
Cc1nc(Br)oc1S(=O)(=O)[C@@](Cl)([N+](=O)[O-])C(C)(C)[C@H](C)N: 0.0

C10H12N2O (±0.6 kcal/mol)

CN(/C=C/CC#N)Cc1ccco1: 29.5
C=C[C@@H](O/C=C\N)c1ccncc1: 27.8
CN(/C=C/c1ccco1)CCC#N: 25.0
CN(/C=C/C=O)Cc1ccncc1: 11.9
N/C=C\[C@@H](C=O)c1ccc(N)cc1: 0.0

C5H8O3S (±0.19 kcal/mol)

C[S@@](=O)C(=O)/C=C/CO: 1.2
C[S@@](=O)C(=O)/C=C\CO: 0.0

C7H12O3S (±0.5 kcal/mol)

C#CCC[C@@H](CO)S(C)(=O)=O: 44.0
CSCOC(=O)OCC1CC1: 15.3
O=C(OCS)OCC1CCC1: 10.3
C=CCCOC(=O)OCSC: 9.7
COC(=O)C[C@@H](CC=O)SC: 0.0